# Weakest bonds of unstable molecules, calculated (gas phase, 298.15 K, ±0.5 kcal/mol)

| molecule | weakest bond | bond dissociation enthalpy (kcal/mol) |
| --- | --- | --- |
| COOC1CCCC1CO | O-O | 38.3 |
| CC(C)CCC(=O)OO | O-O | 46.2 |
| COOCC=CCc1ccccc1 | O-O | 38.8 |
| O=C1CC(C2CC2)CN1[N+](=O)[O-] | N-N | 46.9 |
| CC(CCN(C)C)C(=O)OO | O-O | 45.7 |